Bond lengths and angles of CC(=O)O[C@H]1C[C@H](N)CO1, calculated (gas phase, atoms numbered as in the SMILES, hydrogens last):

bond: length (Å)
C1-C2: 1.499
C2=O3: 1.201
C2-O4: 1.357
O4-C5: 1.436
C5-C6: 1.531
C6-C7: 1.534
C7-N8: 1.459
C7-C9: 1.526
C9-O10: 1.429
O10-C5: 1.397
C1-H11: 1.088
C1-H12: 1.084
C1-H13: 1.088
C5-H14: 1.084
C6-H15: 1.087
C6-H16: 1.087
C7-H17: 1.089
N8-H18: 1.014
N8-H19: 1.012
C9-H20: 1.087
C9-H21: 1.094

angle: value (degrees)
C1-C2-O3: 125.6
C1-C2-O4: 110.4
O3-C2-O4: 123.9
C2-O4-C5: 115.7
O4-C5-C6: 107.4
O4-C5-O10: 110.0
C6-C5-O10: 107.1
C5-C6-C7: 104.2
C6-C7-N8: 110.0
C6-C7-C9: 100.8
N8-C7-C9: 114.5
C7-C9-O10: 103.7
C9-O10-C5: 106.7